# Bond dissociation enthalpies of CC(C)C1CC(F)C(=O)O1, computed (isolated molecules, 298.15 K, ±2 kJ/mol)

| bond | radicals formed | bond dissociation enthalpy (kJ/mol) |
| --- | --- | --- |
| C-C | isopropyl radical, C[CH]C + O=C1O[CH]CC1F | 373 |
| C-C | methyl radical, [CH3] + C[CH]C1CC(F)C(=O)O1 | 375 |
| C-H | CC(C)C1C[C](F)C(=O)O1 + hydrogen atom, [H] | 390 |
| C-H | CC(C)[C]1CC(F)C(=O)O1 + hydrogen atom, [H] | 405 |
| C-H | C[C](C)C1CC(F)C(=O)O1 + hydrogen atom, [H] | 410 |
| C-H | CC(C)C1[CH]C(F)C(=O)O1 + hydrogen atom, [H] | 420 |
| C-H | [CH2]C(C)C1CC(F)C(=O)O1 + hydrogen atom, [H] | 428 |
| C-F | CC(C)C1C[CH]C(=O)O1 + fluorine atom, [F] | 434 |